Computed enthalpies of isomers of C8H13F4N (isolated molecules, 298.15 K, from a machine-learned potential, ±0.02 eV)

{"isomer": "CN(C(F)F)C1(C(F)F)CCCC1", "relative_enthalpy_ev": 0.858}
{"isomer": "CN[C@H]1CC[C@](F)(C(F)(F)F)CC1", "relative_enthalpy_ev": 0.278}
{"isomer": "CC[C@@]1(F)CC[C@H](C(F)F)[C@H](F)N1", "relative_enthalpy_ev": 0.000}